Electron affinities of radicals, computed (gas phase, 298.15 K, ±1.8 kJ/mol)

radical: anion, electron affinity (kJ/mol)
- FC1C[N]CNC1: FC1C[N-]CNC1, 128
- CO[C]1COC1=O: CO[C-]1COC1=O, 138
- C[C](C#N)CC1CO1: C[C-](C#N)CC1CO1, 142
- [CH2]C=[O+][O-]: [CH2-]C=[O+][O-], 171